Conformers of C[C@H](S)CN, calculated (isolated molecules, atoms numbered as in the SMILES, hydrogens last, machine-learned potential, ±0.4 kJ/mol):

conformer: shape | relative energy (kJ/mol)
- 1: C1-C2-S3-H10 -56°; C1-C2-C4-N5 -172°; C2-C4-N5-H13 179° | 0.00
- 2: C1-C2-S3-H10 -58°; C1-C2-C4-N5 -176°; C2-C4-N5-H13 -53° | 0.21
- 3: C1-C2-S3-H10 -50°; C1-C2-C4-N5 65°; C2-C4-N5-H13 -165° | 2.04
- 4: C1-C2-S3-H10 175°; C1-C2-C4-N5 60°; C2-C4-N5-H13 53° | 2.83
- 5: C1-C2-S3-H10 -60°; C1-C2-C4-N5 -61°; C2-C4-N5-H13 78° | 4.17